Conformers (computed, isolated molecules, atoms numbered as in the SMILES, hydrogens last, machine-learned potential, ±0.1 kcal/mol)

**CN(CC(F)(F)F)c1nnns1**

conformer: shape | energy above the lowest (kcal/mol)
1: C1-N2-C3-C4 73°; N2-C3-C4-F5 -62°; C1-N2-C8-N9 -177° | 0.00
2: C1-N2-C3-C4 78°; N2-C3-C4-F5 -62°; C1-N2-C8-N9 5° | 0.85

**C=CC(=C)OC(C)=O**

1: C1-C2-C3-C4 179°; C2-C3-O5-C6 142°; C3-O5-C6-C7 -179° | 0.00
2: C1-C2-C3-C4 34°; C2-C3-O5-C6 -152°; C3-O5-C6-C7 179° | 2.69
3: C1-C2-C3-C4 177°; C2-C3-O5-C6 -87°; C3-O5-C6-C7 -6° | 2.80
4: C1-C2-C3-C4 -36°; C2-C3-O5-C6 -81°; C3-O5-C6-C7 -8° | 5.81

**C(#C[C@H]1CCCO1)C1CCCCC1**

conformer: shape; energy above the lowest (kcal/mol)
1: C1 on C8 equatorial; 0.00
2: differs in other angles; 5.26
3: differs in other angles; 5.29
4: differs in other angles; 6.13
5: differs in other angles; 6.16

**C[S@](=O)N(C(=O)O)C(F)F**

conformer: shape | energy above the lowest (kcal/mol)
1: C1-S2-N4-C5 68°; S2-N4-C5-O6 -165°; N4-C5-O7-H14 12°; S2-N4-C8-F9 -59°; hydrogen bond O7-H···O3 1.71 Å | 0.00
2: C1-S2-N4-C5 -78°; S2-N4-C5-O6 3°; N4-C5-O7-H14 -179°; S2-N4-C8-F9 -113° | 2.48
3: C1-S2-N4-C5 72°; S2-N4-C5-O6 163°; N4-C5-O7-H14 177°; S2-N4-C8-F9 -53° | 2.75
4: C1-S2-N4-C5 -77°; S2-N4-C5-O6 5°; N4-C5-O7-H14 8°; S2-N4-C8-F9 -103° | 4.18
5: C1-S2-N4-C5 -79°; S2-N4-C5-O6 8°; N4-C5-O7-H14 -6°; S2-N4-C8-F9 -144° | 5.12

**C[Si](C)(CO)OB(OC(=O)CCl)c1cnnc(B(O)O)n1**

1: C1-Si2-C4-O5 -83°; Si2-C4-O5-H30 175°; C1-Si2-O6-B7 136°; Si2-O6-B7-O8 -145°; O6-B7-O8-C9 -6° | 0.00
2: C1-Si2-C4-O5 -64°; Si2-C4-O5-H30 -57°; C1-Si2-O6-B7 -63°; Si2-O6-B7-O8 -5°; O6-B7-O8-C9 148° | 1.34
3: C1-Si2-C4-O5 66°; Si2-C4-O5-H30 -180°; C1-Si2-O6-B7 -79°; Si2-O6-B7-O8 145°; O6-B7-O8-C9 -13° | 1.53
4: C1-Si2-C4-O5 58°; Si2-C4-O5-H30 -75°; C1-Si2-O6-B7 56°; Si2-O6-B7-O8 125°; O6-B7-O8-C9 -15° | 2.65
5: C1-Si2-C4-O5 48°; Si2-C4-O5-H30 64°; C1-Si2-O6-B7 -149°; Si2-O6-B7-O8 -132°; O6-B7-O8-C9 15°; hydrogen bond O5-H···N21 2.02 Å | 6.20

**S[C@@H]1CC[C@H](c2ccncc2)CC1**

1: H14-S1-C2-C3 -175°; C4-C5-C6-C7 -61°; S1 on C2 axial; C6 on C5 equatorial | 0.00
2: H14-S1-C2-C3 63°; C4-C5-C6-C7 -62°; S1 on C2 axial; C6 on C5 equatorial | 0.31
3: H14-S1-C2-C3 62°; C4-C5-C6-C7 125° | 5.67
4: H14-S1-C2-C3 -52°; C4-C5-C6-C7 -56° | 5.96
5: H14-S1-C2-C3 -175°; C4-C5-C6-C7 -61° | 6.01